Isomers, calculated (isolated molecules, 298.15 K, from a machine-learned potential, ±1.2 kJ/mol)

C6H6N2O2

isomer             enthalpy above the lowest of these (kJ/mol)
Nc1ncccc1C(=O)O    0.0
CC(=O)c1cnc(O)nc1  80.7
O=Cc1ncc(CO)cn1    184.4

C10H20BNO3

isomer                                enthalpy above the lowest of these (kJ/mol)
CC(C)(O)[C@@]12CCC[C@@H]1N(B(O)O)CC2  0.0
CC(C)(O)[C@@]12CCC[C@H]1N(B(O)O)CC2   74.6

C9H16N4O6

isomer                                                      enthalpy above the lowest of these (kJ/mol)
NCON[C@@]12CN[C@@H](C(=O)O)[C@H](C(=O)O)[C@]1(O)[C@@H]2N    0.0
NCON[C@@]12CN[C@@H](C(=O)O)[C@@H](C(=O)O)[C@]1(O)[C@H]2N    10.6
NCON[C@@]12CN[C@@H](C(=O)O)[C@@H](C(=O)O)[C@]1(O)[C@@H]2N   12.7
NCON[C@@]12CN[C@@H](C(=O)O)[C@@H](C(=O)O)[C@@]1(O)[C@@H]2N  141.4